## Calculated bonds broken and formed (gas phase, 298.15 K, bond dissociation enthalpies in kJ/mol, ±2 kJ/mol)

CC(=O)Nc1nc(Cc2ccccc2)co1 + chlorine, ClCl -> CC(=O)Nc1nc(CCl)co1 + chlorobenzene, Clc1ccccc1
Broken: C-C in CC(=O)Nc1nc(Cc2ccccc2)co1 380, Cl-Cl in chlorine, ClCl 242
Formed: C-Cl in CC(=O)Nc1nc(CCl)co1 296, C-Cl in chlorobenzene, Clc1ccccc1 405
ΔH = 622 - 701 = -79 kJ/mol

Nc1ccc(CC=C=O)cc1 + methane, C -> Cc1ccc(N)cc1 + CC=C=O
Broken: C-C in Nc1ccc(CC=C=O)cc1 384, C-H in methane, C 438
Formed: C-C in Cc1ccc(N)cc1 433, C-H in CC=C=O 377
ΔH = 822 - 810 = 12 kJ/mol

NCC(O)C=CC(=O)c1ccc([N+](=O)[O-])cc1 + chlorine, ClCl -> NCC(O)C=CC(=O)c1ccc([N+](=O)[O-])cc1Cl + hydrogen chloride, Cl
Broken: C-H in NCC(O)C=CC(=O)c1ccc([N+](=O)[O-])cc1 478, Cl-Cl in chlorine, ClCl 242
Formed: C-Cl in NCC(O)C=CC(=O)c1ccc([N+](=O)[O-])cc1Cl 393, H-Cl in hydrogen chloride, Cl 431
ΔH = 720 - 824 = -104 kJ/mol

CN=C(CC#N)c1ccc(N)cc1 + water, O -> N#CCO + CN=Cc1ccc(N)cc1
Broken: C-C in CN=C(CC#N)c1ccc(N)cc1 324, O-H in water, O 496
Formed: C-O in N#CCO 348, C-H in CN=Cc1ccc(N)cc1 409
ΔH = 820 - 757 = 63 kJ/mol

CSc1ncccc1CN + chloromethane, CCl -> methane, C + CSc1nc(Cl)ccc1CN
Broken: H-C in CSc1ncccc1CN 451, C-Cl in chloromethane, CCl 350
Formed: H-C in methane, C 438, C-Cl in CSc1nc(Cl)ccc1CN 391
ΔH = 801 - 829 = -28 kJ/mol

CC(=O)NC1CCCC(N)O1 + hydrogen fluoride, F -> CC(=O)F + NC1CCCC(N)O1
Broken: C-N in CC(=O)NC1CCCC(N)O1 398, F-H in hydrogen fluoride, F 570
Formed: C-F in CC(=O)F 509, N-H in NC1CCCC(N)O1 429
ΔH = 968 - 938 = 30 kJ/mol

C=CCCC(C=C)SC + hydrogen fluoride, F -> C=CC(F)CC(C=C)SC + hydrogen, [H][H]
Broken: C-H in C=CCCC(C=C)SC 361, F-H in hydrogen fluoride, F 570
Formed: C-F in C=CC(F)CC(C=C)SC 420, H-H in hydrogen, [H][H] 435
ΔH = 931 - 855 = 76 kJ/mol